## Conformers, calculated (isolated molecules, atoms numbered as in the SMILES, hydrogens last, ±0.004 eV)

### C#Cc1cccnc1NN

conformer,shape,relative energy (eV)
1,N7-C8-N9-N10 14°; C8-N9-N10-H16 -81°,0.000
2,N7-C8-N9-N10 -142°; C8-N9-N10-H16 -84°,0.154
3,N7-C8-N9-N10 136°; C8-N9-N10-H16 144°,0.264

### C#Cc1cccnc1NO

conformer,shape,relative energy (eV)
1,N7-C8-N9-O10 -17°; C8-N9-O10-H16 12°; hydrogen bond O10-H···N7 1.92 Å,0.000
2,N7-C8-N9-O10 131°; C8-N9-O10-H16 107°,0.060
3,N7-C8-N9-O10 -139°; C8-N9-O10-H16 55°,0.253

### C#Cc1ccn(C(=O)Oc2c(/C=N/O)cccc2P(C)C)n1

conformer,shape,relative energy (eV)
1,C5-N6-C7-O8 -2°; N6-C7-O9-C10 170°; C7-O9-C10-C11 91°; C10-C11-C12-N13 -176°; C12-N13-O14-H27 -179°,0.000
2,C5-N6-C7-O8 -3°; N6-C7-O9-C10 -179°; C7-O9-C10-C11 79°; C10-C11-C12-N13 -6°; C12-N13-O14-H27 -180°,0.007
3,C5-N6-C7-O8 3°; N6-C7-O9-C10 177°; C7-O9-C10-C11 114°; C10-C11-C12-N13 -174°; C12-N13-O14-H27 -180°,0.044
4,C5-N6-C7-O8 -2°; N6-C7-O9-C10 177°; C7-O9-C10-C11 76°; C10-C11-C12-N13 -170°; C12-N13-O14-H27 -179°,0.065